## Bond strengths, computed (gas phase, 298.15 K, ±0.5 kcal/mol)

### CN1CCOC(S)C1

bond: radicals formed | bond dissociation enthalpy (kcal/mol)
C-S: CN1C[CH]OCC1 + [SH] | 74.0
C-N: [CH3] + SC1C[N]CCO1 | 81.4
S-H: CN1CCOC([S])C1 + [H] | 88.0
C-H: CN1[CH]C(S)OCC1 + [H] | 91.7
C-H: [CH2]N1CCOC(S)C1 + [H] | 93.6
C-H: CN1[CH]COC(S)C1 + [H] | 93.6
C-H: CN1CCO[C](S)C1 + [H] | 94.6
C-H: CN1C[CH]OC(S)C1 + [H] | 97.5

### CS(=O)C=CC=CC=O

C-S: [CH3] + O=CC=CC=C[S]=O | 49.4
C-S: C[S]=O + [CH]=CC=CC=O | 65.0
C-H: CS(=O)C=CC=C[C]=O + [H] | 90.5
C-C: [CH]=CC=CS(C)=O + [CH]=O | 98.4
C-H: CS(=O)C=[C]C=CC=O + [H] | 100.3
C-H: CS(=O)C=C[C]=CC=O + [H] | 101.5
C-H: [CH2]S(=O)C=CC=CC=O + [H] | 102.4
C-H: CS(=O)[C]=CC=CC=O + [H] | 110.1
C-H: CS(=O)C=CC=[C]C=O + [H] | 111.9
C-C: [CH]=CS(C)=O + [CH]=CC=O | 117.3

### ClCN1C=CCC1

C-N: [CH2]Cl + C1=C[N]CC1 | 68.5
C-Cl: [Cl] + [CH2]N1C=CCC1 | 79.6
C-H: ClCN1C=C[CH]C1 + [H] | 82.0
C-H: ClCN1[CH]CC=C1 + [H] | 91.9
C-H: Cl[CH]N1C=CCC1 + [H] | 95.1
C-H: ClCN1[C]=CCC1 + [H] | 116.9
C-H: ClCN1C=[C]CC1 + [H] | 117.4